Effects of one substituent (computed, gas phase, 298.15 K, ±2 kJ/mol):

Bond dissociation enthalpy:

| substituent | molecule | product | bond dissociation enthalpy (kJ/mol) |
| --- | --- | --- | --- |
| acetoxy | CC(=O)ONC(=O)N[N+](=O)[O-] | CC(=O)ON[C]=O + [NH][N+](=O)[O-] | 377.3 |
| acetyl | CC(=O)NC(=O)N[N+](=O)[O-] | CC(=O)N[C]=O + [NH][N+](=O)[O-] | 379.0 |
| dimethylphosphino | CP(C)NC(=O)N[N+](=O)[O-] | CP(C)N[C]=O + [NH][N+](=O)[O-] | 383.5 |
| 4-aminophenyl | Nc1ccc(NC(=O)N[N+](=O)[O-])cc1 | Nc1ccc(N[C]=O)cc1 + [NH][N+](=O)[O-] | 389.0 |
| H | NC(=O)N[N+](=O)[O-] | N[C]=O + [NH][N+](=O)[O-] | 389.6 |
| propynyl | CC#CNC(=O)N[N+](=O)[O-] | CC#CN[C]=O + [NH][N+](=O)[O-] | 390.0 |
| ethyl | CCNC(=O)N[N+](=O)[O-] | CCN[C]=O + [NH][N+](=O)[O-] | 392.2 |

Deprotonation enthalpy:

| substituent | molecule | product | deprotonation enthalpy (kJ/mol) |
| --- | --- | --- | --- |
| nitro | CCOC(=O)NC[N+](=O)[O-] | CCOC(=O)N[CH-][N+](=O)[O-] | 1453.3 |
| formyl | CCOC(=O)NCC=O | CCOC(=O)N[CH-]C=O | 1473.0 |
| acetyl | CCOC(=O)NCC(C)=O | CCOC(=O)N[CH-]C(C)=O | 1485.4 |
| carboxy | CCOC(=O)NCC(=O)O | CCOC(=O)N[CH-]C(=O)O | 1501.2 |
| methylsulfonyl | CCOC(=O)NCS(C)(=O)=O | CCOC(=O)N[CH-]S(C)(=O)=O | 1512.6 |
| methoxycarbonyl | CCOC(=O)NCC(=O)OC | CCOC(=O)N[CH-]C(=O)OC | 1515.0 |
| cyano | CCOC(=O)NCC#N | CCOC(=O)N[CH-]C#N | 1521.5 |
| carbamoyl | CCOC(=O)NCC(N)=O | CCOC(=O)N[CH-]C(N)=O | 1529.5 |